**Proton affinities, calculated (isolated molecules, 298.15 K, ±0.02 eV)**

**CC(C)CC(=O)F**

ion formed	atom	proton affinity (eV)
CC(C)CC(=[OH+])F	O	7.715

**CSc1c(C#N)ccc2c1CN2**

ion formed	atom	proton affinity (eV)
CSc1c(C#N)ccc2c1C[NH2+]2	N	9.163
CSc1c(C#[NH+])ccc2c1CN2	N	9.052
C[SH+]c1c(C#N)ccc2c1CN2	S	8.625

**NCC(=O)c1cccc(CO)c1**

ion formed	atom	proton affinity (eV)
[NH3+]CC(=O)c1cccc(CO)c1	N	9.749
NCC(=[OH+])c1cccc(CO)c1	O	9.538
NCC(=O)c1cccc(C[OH2+])c1	O	8.195

**CS(=O)(=O)C1CCCC(NS(=O)(=O)C2CCCN2)CS1**

ion formed	atom	proton affinity (eV)
CS(=O)(=O)C1CCCC(NS(=O)(=O)C2CCC[NH2+]2)CS1	N	9.697
CS(=O)(=O)C1CCCC(NS(=O)(=[OH+])C2CCCN2)CS1	O	8.891
CS(=O)(=[OH+])C1CCCC(NS(=O)(=O)C2CCCN2)CS1	O	8.578
CS(=O)(=O)C1CCCC(NS(=O)(=O)C2CCCN2)C[SH+]1	S	8.542

**O=C(O)COC(=O)C=Cc1ccc(F)cc1**

ion formed	atom	proton affinity (eV)
O=C(O)COC(=[OH+])C=Cc1ccc(F)cc1	O	8.898